Isomers (computed, isolated molecules, 298.15 K):

C13H11F3O (±0.7 kcal/mol)

| isomer | ΔH relative to the lowest isomer listed (kcal/mol) |
| --- | --- |
| CC(=O)/C=C/C=C/c1ccc(C(F)(F)F)cc1 | 0.0 |
| C=CCCC(=C=O)c1ccc(C(F)(F)F)cc1 | 14.6 |
| CC#CCC(=O)Cc1ccc(C(F)(F)F)cc1 | 19.3 |
| C#C[C@@H](CC=O)Cc1ccc(C(F)(F)F)cc1 | 27.4 |

C14H24F4N2O3S (±0.3 kcal/mol)

| isomer | ΔH relative to the lowest isomer listed (kcal/mol) |
| --- | --- |
| CCN1[C@@H](OC)[C@@H]2SC[C@H](NC)[C@@H](C(F)F)[C@H]2O[C@@H]1C(F)(F)OC | 0.0 |
| CCN1[C@@H](OC)[C@@H]2SC[C@@H](NC)[C@H](C(F)F)[C@H]2O[C@@H]1C(F)(F)OC | 1.5 |
| CCN1[C@@H](OC)[C@@H]2SC[C@@H](NC)[C@@H](C(F)F)[C@@H]2O[C@@H]1C(F)(F)OC | 2.6 |
| CCN1[C@@H](OC)[C@H]2SC[C@@H](NC)[C@H](C(F)F)[C@@H]2O[C@@H]1C(F)(F)OC | 4.1 |

C8H11N3O2 (±0.6 kcal/mol)

| isomer | ΔH relative to the lowest isomer listed (kcal/mol) |
| --- | --- |
| O=C(O)c1[nH]nc2c1CCNCC2 | 0.0 |
| Cc1ncc(CCO)nc1/C=N/O | 43.3 |
| C#C[C@@]1(/C=N/O)NCC[C@H]1C(N)=O | 73.5 |
| CCO[C@@]1(C#CN)CNO[C@@H]1C#N | 106.4 |

C9H15ClO2 (±0.5 kcal/mol)

| isomer | ΔH relative to the lowest isomer listed (kcal/mol) |
| --- | --- |
| CC[C@@H]1C[C@H](C(=O)O)CC[C@@H]1Cl | 0.0 |
| COC(=O)[C@@H]1CCCCC[C@H]1Cl | 18.4 |
| CC(C)(C)/C(O)=C/C(=O)CCCl | 20.2 |
| CC(C)(C)COC(=O)/C=C/CCl | 27.1 |
| C=C[C@@H]1O[C@H](CCO)CC[C@H]1Cl | 42.7 |
| CC[C@@]1(OC)CO[C@@H](/C=C\Cl)C1 | 58.7 |

C11H26N2OSi (±0.7 kcal/mol)

| isomer | ΔH relative to the lowest isomer listed (kcal/mol) |
| --- | --- |
| CC(C)[C@@]1(N(C)[Si](C)(C)C)CN[C@H](O)C1 | 0.0 |
| CN(C)[C@@H]1C[C@@H](OCC[Si](C)(C)C)CN1 | 24.0 |
| CN(C)CN[C@@H]1COC[C@H]([Si](C)(C)C)C1 | 24.0 |
| C[Si](C)(C)[C@@]1(NN)CCCC[C@H](O)CC1 | 34.1 |
| CN(C)C[Si](C)(C)[C@@H]1CCOCCCN1 | 41.7 |

C14H23N3O5S (±1 kcal/mol)

| isomer | ΔH relative to the lowest isomer listed (kcal/mol) |
| --- | --- |
| C[C@@](CS(C)(=O)=O)(OC(=O)C1CCCCCC1)c1noc(N)n1 | 0.0 |
| CC(C)(CCO)[C@@H]1OCC[C@H]1[C@H](O)c1cnncc1S(N)(=O)=O | 24.6 |
| CN(C)[C@@]12CC[C@@H](S(=O)(=O)c3nnco3)CCC[C@@H]1COCO2 | 52.8 |

C15H27NO3S3 (±0.9 kcal/mol)

| isomer | ΔH relative to the lowest isomer listed (kcal/mol) |
| --- | --- |
| CS(=O)(=O)[C@@H]1C[C@@H](S)C[C@@H]2C[C@@H](O)[C@H](S[C@@H]3CCCN3)C[C@@H]21 | 0.0 |
| O=C(CCCCSC1CCSCC1)[C@@]1(NO)CSC[C@@H]1CO | 40.5 |

C4H5NO4 (±0.19 kcal/mol)

| isomer | ΔH relative to the lowest isomer listed (kcal/mol) |
| --- | --- |
| O=C(O)/C=C\C[N+](=O)[O-] | 0.0 |
| O=C(O)/C=C/C[N+](=O)[O-] | 0.5 |